## Computed bond strengths (isolated molecules, 298.15 K, machine-learned potential, ±0.4 kcal/mol)

### N#CCC1COCO1

bond: radicals formed | bond dissociation enthalpy (kcal/mol)
C-C: [C]#N + [CH2]C1COCO1 | 121.7
C-C: [CH2]C#N + [CH]1COCO1 | 80.7
C-H: N#C[CH]C1COCO1 + hydrogen atom, [H] | 95.0
C-H: N#CC[C]1COCO1 + hydrogen atom, [H] | 95.9
C-H: N#CCC1[CH]OCO1 + hydrogen atom, [H] | 96.2
C-H: N#CCC1CO[CH]O1 + hydrogen atom, [H] | 94.4

### NCC1COCO1

C-N: amino radical, [NH2] + [CH2]C1COCO1 | 87.3
C-C: [CH2]N + [CH]1COCO1 | 80.7
N-H: [NH]CC1COCO1 + hydrogen atom, [H] | 99.9
C-H: N[CH]C1COCO1 + hydrogen atom, [H] | 91.7
C-H: NC[C]1COCO1 + hydrogen atom, [H] | 95.5
C-H: NCC1[CH]OCO1 + hydrogen atom, [H] | 95.2
C-H: NCC1CO[CH]O1 + hydrogen atom, [H] | 93.5